Calculated deprotonation enthalpies of CC1CCCCNC1C=O (gas phase, 298.15 K, machine-learned potential, ±2 kJ/mol):

{"ion_formed": "CC1CCCCN[C-]1C=O", "atom": "C", "deprotonation_enthalpy_kj_per_mol": 1501.3}
{"ion_formed": "CC1CCCC[N-]C1C=O", "atom": "N", "deprotonation_enthalpy_kj_per_mol": 1582.1}